Bond dissociation enthalpy by substituent (calculated, gas phase, 298.15 K, ±0.5 kcal/mol)

| substituent | molecule | product | bond dissociation enthalpy (kcal/mol) |
| --- | --- | --- | --- |
| methoxycarbonyl | C#Cc1cccc(C(=O)OC)n1 | C#Cc1[c]ccc(C(=O)OC)n1 + [H] | 114.2 |
| cyclopropyl | C#Cc1cccc(C2CC2)n1 | C#Cc1[c]ccc(C2CC2)n1 + [H] | 114.4 |
| amino | C#Cc1cccc(N)n1 | C#Cc1[c]ccc(N)n1 + [H] | 115.2 |
| fluoro | C#Cc1cccc(F)n1 | C#Cc1[c]ccc(F)n1 + [H] | 115.4 |
| hydroxy | C#Cc1cccc(O)n1 | C#Cc1[c]ccc(O)n1 + [H] | 115.5 |